Geometry (computed, gas phase, Å, at the energy minimum)

22
C6H11FO4
C 0.645 -2.860 1.000
C -1.265 2.713 -1.321
H 1.407 -0.437 1.864
H 1.602 0.970 -0.807
H -0.964 0.022 -1.359
C 0.050 -0.445 0.470
C -0.854 1.812 -0.185
H -1.726 1.606 0.440
C -0.257 0.503 -0.683
O 0.187 -3.968 0.969
C 0.497 -1.807 -0.060
H -0.119 2.328 0.436
H 1.431 -3.160 2.680
H -0.857 -0.567 1.073
H -0.444 2.870 -2.017
H 1.455 -1.683 -0.566
O 1.389 -2.425 2.054
O 1.063 0.197 1.229
H -1.633 3.671 -0.958
H -0.224 -2.184 -0.782
F -2.303 2.112 -2.031
O 0.919 0.732 -1.443
SMILES: O=C(O)C[C@@H](O)[C@H](O)CCF

19
C5H9FO4
H -1.318 0.705 0.995
H 1.124 1.030 2.008
C 0.510 -0.397 0.859
C 0.211 -1.218 2.089
H -0.557 -1.960 1.895
H 1.117 -1.680 2.475
C 0.160 0.432 -2.099
H -1.426 1.533 -1.282
O 1.413 0.649 1.173
C -0.488 1.105 -0.924
F -0.262 -0.352 3.079
C -0.776 0.150 0.228
H 1.011 -1.040 0.132
H 1.079 0.795 -3.679
O 0.719 1.309 -2.944
H 0.147 1.925 -0.599
H -1.216 -1.312 -0.939
O -1.623 -0.913 -0.161
O 0.175 -0.761 -2.306
SMILES: O=C(O)C[C@@H](O)[C@@H](O)CF

19
C5H9FO4
O 1.496 0.917 -0.660
O -0.650 1.608 -2.049
H 1.976 -1.604 3.273
C -2.127 0.170 -0.989
H -0.329 -0.439 -1.972
C 1.349 -0.690 1.775
H 0.790 -1.593 -0.045
O 1.322 -1.762 2.579
H 2.076 1.065 0.096
C 0.250 0.489 -0.132
O 2.076 0.253 1.981
C 0.397 -0.822 0.621
C -0.671 0.388 -1.338
H -2.448 0.848 -0.199
H 0.267 1.900 -2.048
H -2.735 0.331 -1.876
H -0.559 -1.185 0.993
F -2.331 -1.133 -0.550
H -0.149 1.258 0.540
SMILES: O=C(O)C[C@@H](O)[C@H](O)CF

20
C5H10O5
C -0.595 0.576 -0.600
O 1.508 1.552 1.286
C 1.294 0.276 1.856
H -0.605 1.416 0.091
H 0.438 0.362 2.525
C -0.318 -0.736 0.120
C -1.894 0.540 -1.349
O 2.085 -0.695 -0.135
H 2.160 -0.027 2.450
C 1.036 -0.795 0.814
O -2.561 -0.447 -1.561
O -0.287 -1.821 -0.797
O -2.257 1.752 -1.792
H 1.077 -1.770 1.314
H 1.864 -1.300 -0.850
H -1.094 -0.906 0.874
H 2.174 1.430 0.604
H 0.198 0.780 -1.321
H -3.083 1.632 -2.279
H -1.138 -1.820 -1.251
SMILES: O=C(O)C[C@@H](O)[C@@H](O)CO